# Electron affinities of radicals, calculated (gas phase, 298.15 K, from a machine-learned potential, ±1.9 kJ/mol)

radical,anion,electron affinity (kJ/mol)
C[N]C(=O)CS,C[N-]C(=O)CS,290
CNC(=O)[CH]S,CNC(=O)[CH-]S,171
CNC(=O)C[S],CNC(=O)C[S-],251
O=C1[CH]C(CO)CN1O,O=C1[CH-]C(CO)CN1O,216
[O]CC1CC(=O)N(O)C1,O=C1CC(C[O-])CN1O,244
[O]N1CC(CO)CC1=O,O=C1CC(CO)CN1[O-],171
[O]c1ccc(C=O)o1,O=Cc1ccc([O-])o1,257
[C]#CCCC(Br)SC,[C-]#CCCC(Br)SC,315